## Reaction enthalpies from bond strengths (calculated, isolated molecules, 298.15 K, bond dissociation enthalpies in kJ/mol, ±2 kJ/mol)

CCC(N)CBr + [H][H] (hydrogen) -> C (methane) + CC(N)CBr
Broken: C-C in CCC(N)CBr 377.6, H-H in [H][H] (hydrogen) 435.4
Formed: C-H in C (methane) 438.0, C-H in CC(N)CBr 429.0
ΔH = 813.0 - 867.0 = -54.0 kJ/mol

CCC(N)CC#N + O (water) -> N#CCC(N)CO + C (methane)
Broken: C-C in CCC(N)CC#N 377.6, O-H in O (water) 496.4
Formed: C-O in N#CCC(N)CO 404.3, C-H in C (methane) 438.0
ΔH = 874.0 - 842.3 = 31.7 kJ/mol

CCC(N)CC(C)(C)C + CCl (chloromethane) -> CC (ethane) + CC(C)(C)CC(N)CCl
Broken: C-C in CCC(N)CC(C)(C)C 373.9, C-Cl in CCl (chloromethane) 349.7
Formed: C-C in CC (ethane) 376.5, C-Cl in CC(C)(C)CC(N)CCl 360.4
ΔH = 723.6 - 736.9 = -13.3 kJ/mol

CCC(N)CC(C)C + F (hydrogen fluoride) -> CC(C)CC(N)CF + C (methane)
Broken: C-C in CCC(N)CC(C)C 374.8, F-H in F (hydrogen fluoride) 570.3
Formed: C-F in CC(C)CC(N)CF 477.6, C-H in C (methane) 438.0
ΔH = 945.1 - 915.6 = 29.5 kJ/mol